Computed reaction enthalpies from bond strengths (isolated molecules, 298.15 K, bond dissociation enthalpies in kJ/mol, ±2 kJ/mol):

N#CC[SiH3] + CCl → C + N#CC([SiH3])Cl; broken H-C in N#CC[SiH3] 390, C-Cl in CCl 350; formed H-C in C 438, C-Cl in N#CC([SiH3])Cl 287; ΔH 740 - 725 = 15 kJ/mol

C[Si](C)(C)C=CC(=O)CS(C)(=O)=O + [H][H] → C[Si](C)(C)C=CC=O + CS(C)(=O)=O; broken C-C in C[Si](C)(C)C=CC(=O)CS(C)(=O)=O 359, H-H in [H][H] 435; formed C-H in C[Si](C)(C)C=CC=O 375, C-H in CS(C)(=O)=O 438; ΔH 794 - 813 = -19 kJ/mol